## Enthalpies of isomers, computed (isolated molecules, 298.15 K)

### C4H5ClF2 (±0.007 eV)

| isomer | relative enthalpy (eV) |
| --- | --- |
| FC(F)[C@H]1C[C@H]1Cl | 0.041 |
| FC(F)[C@H]1C[C@@H]1Cl | 0.000 |

### C10H14N2O3S (±0.03 eV)

| isomer | relative enthalpy (eV) |
| --- | --- |
| CC(=O)c1cccc(S(=O)(=O)NCCN)c1 | 0.696 |
| CC(=O)NCS(=O)(=O)NCc1ccccc1 | 0.101 |
| CC(=O)NCNS(=O)(=O)c1cccc(C)c1 | 0.000 |

### C6H8N2O3 (±0.009 eV)

| isomer | relative enthalpy (eV) |
| --- | --- |
| C=CC[C@H]1C(=O)N[C@H]1[N+](=O)[O-] | 0.032 |
| C=CC[C@H]1C(=O)N[C@@H]1[N+](=O)[O-] | 0.000 |

### C12H13NO2 (±0.011 eV)

| isomer | relative enthalpy (eV) |
| --- | --- |
| C/C(=C/c1ccc([N+](=O)[O-])cc1)C1CC1 | 0.014 |
| C/C(=C\c1ccc([N+](=O)[O-])cc1)C1CC1 | 0.000 |

### C7H16O2Si (±0.02 eV)

| isomer | relative enthalpy (eV) |
| --- | --- |
| COC/C=C\O[Si](C)(C)C | 0.236 |
| C[Si](C)(C)CC(=O)CCO | 0.000 |

### C6H12O2S (±0.018 eV)

| isomer | relative enthalpy (eV) |
| --- | --- |
| CO[C@H]1C[C@H](SC)CO1 | 1.365 |
| CSCC(=O)CCCO | 0.863 |
| CSCC[C@H](C)C(=O)O | 0.000 |

### C11H21ClN2O2 (±0.011 eV)

| isomer | relative enthalpy (eV) |
| --- | --- |
| CC(C)NC[C@H]1C[C@H](N)CC[C@]1(Cl)C(=O)O | 0.191 |
| CC(C)NC[C@H]1C[C@@H](N)CC[C@]1(Cl)C(=O)O | 0.123 |
| CC(C)NC[C@H]1C[C@H](N)CC[C@@]1(Cl)C(=O)O | 0.007 |
| CC(C)NC[C@H]1C[C@@H](N)CC[C@@]1(Cl)C(=O)O | 0.000 |

### C9H14O4S (±0.01 eV)

| isomer | relative enthalpy (eV) |
| --- | --- |
| CC(=O)[C@H]1C[C@@H](S(C)(=O)=O)CCC1=O | 0.061 |
| CC(=O)[C@H]1C[C@H](S(C)(=O)=O)CCC1=O | 0.000 |